## Conformers (computed, isolated molecules, atoms numbered as in the SMILES, hydrogens last, ±0.1 kcal/mol)

### CSCC(=O)O/N=C\c1ccncc1

{"conformer": "1", "shape": "C1-S2-C3-C4 -68°; S2-C3-C4-O5 96°; C3-C4-O6-N7 -6°; C4-O6-N7-C8 176°; N7-C8-C9-C10 179°", "relative_energy_kcal_per_mol": 0.00}
{"conformer": "2", "shape": "C1-S2-C3-C4 -67°; S2-C3-C4-O5 98°; C3-C4-O6-N7 -6°; C4-O6-N7-C8 172°; N7-C8-C9-C10 4°", "relative_energy_kcal_per_mol": 0.01}
{"conformer": "3", "shape": "C1-S2-C3-C4 -63°; S2-C3-C4-O5 102°; C3-C4-O6-N7 -179°; C4-O6-N7-C8 -168°; N7-C8-C9-C10 -158°", "relative_energy_kcal_per_mol": 0.13}
{"conformer": "4", "shape": "C1-S2-C3-C4 66°; S2-C3-C4-O5 -97°; C3-C4-O6-N7 179°; C4-O6-N7-C8 167°; N7-C8-C9-C10 155°", "relative_energy_kcal_per_mol": 0.14}

### COCc1ccncc1

{"conformer": "1", "shape": "C1-O2-C3-C4 -179°; O2-C3-C4-C5 179°", "relative_energy_kcal_per_mol": 0.00}
{"conformer": "2", "shape": "C1-O2-C3-C4 70°; O2-C3-C4-C5 40°", "relative_energy_kcal_per_mol": 0.01}
{"conformer": "3", "shape": "C1-O2-C3-C4 -179°; O2-C3-C4-C5 89°", "relative_energy_kcal_per_mol": 1.01}

### CNc1snc(C(=O)OCCO)c1NC

{"conformer": "1", "shape": "C1-N2-C3-S4 17°; N5-C6-C7-O8 -171°; C6-C7-O9-C10 -176°; C7-O9-C10-C11 174°; O9-C10-C11-O12 -61°; hydrogen bond N14-H···O8 2.15 Å", "relative_energy_kcal_per_mol": 0.00}
{"conformer": "2", "shape": "C1-N2-C3-S4 18°; N5-C6-C7-O8 -175°; C6-C7-O9-C10 179°; C7-O9-C10-C11 178°; O9-C10-C11-O12 61°; hydrogen bond N14-H···O8 2.14 Å", "relative_energy_kcal_per_mol": 0.09}
{"conformer": "3", "shape": "C1-N2-C3-S4 18°; N5-C6-C7-O8 -166°; C6-C7-O9-C10 -175°; C7-O9-C10-C11 89°; O9-C10-C11-O12 61°; hydrogen bond N14-H···O8 2.16 Å", "relative_energy_kcal_per_mol": 0.67}
{"conformer": "4", "shape": "C1-N2-C3-S4 117°; N5-C6-C7-O8 179°; C6-C7-O9-C10 177°; C7-O9-C10-C11 -89°; O9-C10-C11-O12 -61°; hydrogen bond N14-H···O8 2.02 Å", "relative_energy_kcal_per_mol": 2.86}
{"conformer": "5", "shape": "C1-N2-C3-S4 119°; N5-C6-C7-O8 -175°; C6-C7-O9-C10 176°; C7-O9-C10-C11 73°; O9-C10-C11-O12 -94°; hydrogen bond O12-H···O8 1.94 Å; hydrogen bond N14-H···O8 2.04 Å", "relative_energy_kcal_per_mol": 2.89}